## Geometry and vibrations, computed (isolated molecules, Å, at the energy minimum)

### C#Cc1ccc(-c2ccc(C#N)cc2)cc1, C15H9N

25
C#Cc1ccc(-c2ccc(C#N)cc2)cc1
H 2.056 -0.429 1.281
H -1.559 -0.484 -3.384
C -1.806 -3.945 -3.986
C 0.319 0.692 0.696
H 0.402 -2.008 0.883
H -0.545 3.709 2.011
C 1.905 1.391 2.388
C -1.003 -2.182 -2.198
N 1.970 4.301 4.343
C -0.703 0.114 -1.511
C 1.177 2.564 2.589
C -1.131 -0.813 -2.449
C -0.400 1.873 0.908
H -0.349 -3.657 -0.784
C 0.020 2.804 1.845
C -0.439 -2.600 -0.989
H -1.308 2.053 0.351
C 1.616 3.524 3.560
H -0.789 1.169 -1.730
H 2.804 1.215 2.961
C -0.136 -0.298 -0.302
C -1.440 -3.140 -3.166
H -2.126 -4.653 -4.710
C -0.011 -1.668 -0.056
C 1.475 0.467 1.449

Vibrational wavenumbers, cm⁻¹: 40, 64, 69, 106, 137, 174, 185, 241, 283, 354, 408, 414, 444, 467, 482, 525, 545, 557, 573, 609, 629, 648, 658, 665, 733, 755, 771, 817, 842, 853, 856, 875, 975, 981, 990, 993, 1024, 1040, 1048, 1129, 1132, 1199, 1201, 1223, 1230, 1284, 1305, 1318, 1334, 1341, 1424, 1446, 1532, 1561, 1588, 1613, 1656, 1660, 2166, 2280, 3186, 3186, 3193, 3194, 3206, 3208, 3210, 3212, 3463
Zero-point energy: 5.115 eV
Entropy at 298.15 K (vibrations below 60 cm^-1 counted as 60): 468.9 J/(mol K)
Rotational constants (GHz): 2.868, 0.202, 0.191

### C#Cc1ccc(-c2ccc(N)cc2)cc1, C14H11N

26
C#Cc1ccc(-c2ccc(N)cc2)cc1
C 0.125 -0.442 0.704
H 0.882 -3.672 4.077
H -1.095 3.453 -1.513
C -0.614 1.847 -2.851
C 0.702 0.142 1.834
C -0.205 -1.797 0.772
H -0.076 0.061 -3.909
H 1.397 -0.119 3.844
C -0.857 2.609 -4.036
C -0.773 2.424 -1.588
N 0.796 -2.680 4.215
C 0.944 -0.594 2.984
C 0.030 -2.541 1.918
H -0.250 -3.586 1.950
C -0.210 0.511 -2.936
H 0.367 -1.248 -1.871
H -1.234 3.812 -5.922
H 0.991 1.184 1.808
C -1.058 3.248 -5.041
H -0.689 2.136 0.527
H 1.523 -2.328 4.814
C 0.030 -0.224 -1.786
C -0.128 0.346 -0.518
H -0.674 -2.275 -0.077
C -0.535 1.681 -0.442
C 0.612 -1.949 3.041

Vibrational wavenumbers, cm⁻¹: 46, 67, 75, 124, 159, 214, 255, 280, 303, 366, 411, 419, 420, 463, 498, 517, 535, 561, 614, 617, 647, 656, 656, 662, 731, 752, 794, 829, 834, 845, 853, 865, 956, 974, 974, 988, 1021, 1037, 1049, 1092, 1128, 1147, 1197, 1202, 1227, 1285, 1310, 1314, 1320, 1338, 1358, 1430, 1469, 1535, 1570, 1595, 1630, 1656, 1657, 1674, 2164, 3171, 3173, 3185, 3185, 3191, 3194, 3204, 3206, 3464, 3570, 3673
Zero-point energy: 5.615 eV
Entropy at 298.15 K (vibrations below 60 cm^-1 counted as 60): 463.0 J/(mol K)
Rotational constants (GHz): 2.861, 0.244, 0.229

### C#Cc1ccc(C(C)C)cc1, C11H12

23
C#Cc1ccc(C(C)C)cc1
H -1.944 1.497 1.741
C 1.444 -3.553 0.063
C -0.154 -1.828 -0.653
C -1.888 1.951 0.753
C 1.146 0.067 0.896
C 1.848 -4.690 0.037
C -0.610 -0.520 -0.621
H -1.479 -0.252 -1.209
H -2.589 1.427 0.102
H 0.607 2.484 -1.597
H 2.481 -1.524 1.452
H -1.065 2.010 -1.890
C 0.031 0.450 0.154
H 1.656 0.802 1.505
H 2.205 -5.689 0.014
H 0.191 2.431 0.858
C -0.403 2.523 -1.192
H -2.215 2.988 0.830
C 0.967 -2.204 0.094
C 1.615 -1.241 0.871
H -0.659 -2.569 -1.257
C -0.470 1.875 0.190
H -0.715 3.566 -1.140

Vibrational wavenumbers, cm⁻¹: 38, 74, 126, 167, 217, 234, 265, 292, 312, 410, 422, 473, 500, 534, 566, 620, 651, 662, 675, 750, 808, 852, 853, 914, 933, 971, 973, 987, 1039, 1074, 1125, 1140, 1178, 1198, 1225, 1246, 1300, 1326, 1351, 1379, 1403, 1421, 1445, 1493, 1498, 1510, 1514, 1547, 1607, 1658, 2164, 3033, 3034, 3037, 3106, 3111, 3117, 3119, 3175, 3177, 3202, 3203, 3462
Zero-point energy: 5.263 eV
Entropy at 298.15 K (vibrations below 60 cm^-1 counted as 60): 422.6 J/(mol K)
Rotational constants (GHz): 3.323, 0.550, 0.525

### C#Cc1ccc(C=O)cc1, C9H6O

16
C#Cc1ccc(C=O)cc1
H -1.269 3.331 -0.557
H 0.507 -4.722 1.416
H 1.799 1.262 -1.294
C 1.017 0.755 -0.747
C 0.127 -1.199 0.356
C 1.156 -0.563 -0.353
O 0.520 3.494 -1.463
C -1.041 -0.496 0.663
C 0.274 -2.562 0.765
H 2.054 -1.116 -0.586
C -1.175 0.826 0.265
H -2.077 1.376 0.502
H -1.830 -0.992 1.210
C 0.398 -3.711 1.111
C -0.151 1.455 -0.438
C -0.311 2.865 -0.850

Vibrational wavenumbers, cm⁻¹: 75, 128, 143, 221, 248, 375, 396, 416, 515, 538, 582, 637, 648, 665, 729, 747, 846, 854, 862, 976, 1000, 1023, 1036, 1120, 1185, 1219, 1234, 1314, 1332, 1412, 1443, 1541, 1609, 1654, 1755, 2167, 2933, 3178, 3200, 3210, 3213, 3462
Zero-point energy: 3.214 eV
Entropy at 298.15 K (vibrations below 60 cm^-1 counted as 60): 379.6 J/(mol K)
Rotational constants (GHz): 5.100, 0.713, 0.626

### C#Cc1ccc(CO)cc1, C9H8O

18
C#Cc1ccc(CO)cc1
C 1.027 -0.141 -0.605
C -1.796 -2.545 -0.211
H 0.788 3.055 -0.038
H 0.604 -2.131 -1.293
C 0.573 0.945 0.134
C -0.672 0.868 0.760
C -0.995 -1.365 -0.091
O 2.568 2.093 -0.494
H 1.636 2.341 1.340
H -2.414 -0.325 1.139
C -2.472 -3.540 -0.316
C 1.389 2.198 0.283
H -1.036 1.710 1.336
H 3.075 2.897 -0.376
C 0.250 -1.288 -0.718
H -3.062 -4.416 -0.413
C -1.451 -0.271 0.653
H 1.989 -0.085 -1.091

Vibrational wavenumbers, cm⁻¹: 25, 91, 128, 212, 231, 247, 370, 408, 410, 500, 535, 538, 618, 650, 660, 706, 720, 830, 833, 857, 969, 991, 1040, 1048, 1088, 1128, 1192, 1209, 1222, 1240, 1271, 1317, 1343, 1434, 1461, 1517, 1550, 1611, 1664, 2166, 3000, 3033, 3169, 3199, 3205, 3226, 3465, 3870
Zero-point energy: 3.856 eV
Entropy at 298.15 K (vibrations below 60 cm^-1 counted as 60): 395.6 J/(mol K)
Rotational constants (GHz): 4.707, 0.692, 0.606

### C#Cc1ccc(OC(F)(F)F)cc1, C9H5F3O

18
C#Cc1ccc(OC(F)(F)F)cc1
C 0.606 -0.056 -1.686
H 0.993 -0.173 -2.687
C 0.141 -0.957 0.484
C 0.070 1.175 -1.294
C -0.427 1.312 0.003
O 0.236 -2.099 1.270
F 0.009 -3.293 3.039
C 0.031 2.276 -2.205
C -0.397 0.252 0.901
H -0.032 4.025 -3.648
F -1.512 -1.829 2.629
C 0.641 -1.118 -0.801
H -0.787 0.385 1.896
H -0.842 2.259 0.313
F 0.428 -1.201 3.302
C -0.002 3.208 -2.972
H 1.051 -2.075 -1.088
C -0.207 -2.092 2.541

Vibrational wavenumbers, cm⁻¹: 21, 68, 108, 115, 168, 247, 304, 336, 414, 418, 465, 489, 521, 540, 572, 625, 625, 642, 667, 710, 725, 757, 831, 835, 851, 946, 964, 982, 1039, 1132, 1200, 1214, 1224, 1256, 1257, 1293, 1323, 1345, 1450, 1547, 1627, 1659, 2169, 3206, 3208, 3221, 3243, 3463
Zero-point energy: 3.225 eV
Entropy at 298.15 K (vibrations below 60 cm^-1 counted as 60): 432.5 J/(mol K)
Rotational constants (GHz): 2.716, 0.371, 0.346